Distorted molecules: calculated positions (nm), displacements from the relaxed shape (nm), forces (kJ/mol/nm, ±9) and work on the way back, half of force times distance (kJ/mol); atoms in the order of the SMILES, hydrogens last

**COC(=O)/N=C/C=C/C(F)F**

18
positions, displacements, forces, work
C -0.0678 -0.3679 0.2186 0.0000 0.0000 0.0000 -39 -16 15 0.0
O 0.0099 -0.2530 0.1831 0.0000 0.0000 0.0000 19 57 -43 0.0
C -0.0486 -0.1736 0.0942 0.0000 0.0000 0.0000 -58 -69 57 0.0
O -0.1572 -0.1934 0.0458 0.0000 0.0000 0.0000 23 23 -11 0.0
N 0.0382 -0.0637 0.0672 0.0000 0.0000 0.0000 39 66 -42 0.0
C -0.0095 0.0189 -0.0182 0.0000 0.0000 0.0000 -33 -116 -67 0.0
C 0.0669 0.1362 -0.0569 0.0000 0.0000 0.0000 146 147 61 0.0
C 0.0192 0.2240 -0.1457 0.0000 0.0000 0.0000 -497 975 -39 0.0
C 0.0958 0.3446 -0.1869 0.0000 0.0000 0.0000 -1264 1371 -412 0.0
F 0.1159 0.3428 -0.3212 0.0000 0.0000 0.0000 -519 623 1161 0.0
F 0.0019 0.4901 -0.1514 -0.0217 0.0337 0.0082 2461 -3846 -907 95.2
H -0.0073 -0.4230 0.2894 0.0000 0.0000 0.0000 15 -3 12 0.0
H -0.1618 -0.3372 0.2638 0.0000 0.0000 0.0000 14 -2 -10 0.0
H -0.0885 -0.4280 0.1304 0.0000 0.0000 0.0000 3 3 -2 0.0
H -0.1075 0.0033 -0.0636 0.0000 0.0000 0.0000 4 15 3 0.0
H 0.1639 0.1491 -0.0107 0.0000 0.0000 0.0000 10 16 60 0.0
H -0.0778 0.2111 -0.1920 0.0000 0.0000 0.0000 19 -30 -12 0.0
H 0.1925 0.3534 -0.1378 0.0000 0.0000 0.0000 -345 786 179 0.0

Sum of the work: 95.2 kJ/mol. Energy above the relaxed shape: 140.9 kJ/mol

**CC(=O)NCc1cccc(C=O)c1**

24
positions, displacements, forces, work
C -0.1177 -0.3472 0.1407 0.0018 0.0039 -0.0026 27 -455 799 1.9
C -0.0755 -0.2683 0.0193 -0.0027 0.0065 -0.0027 2205 -4168 -183 16.3
O 0.0116 -0.3224 -0.0529 -0.0062 -0.0073 -0.0041 -1077 1640 581 3.8
N -0.1359 -0.1550 -0.0030 0.0020 0.0029 -0.0005 -1902 1688 1046 -0.3
C -0.1006 -0.0644 -0.1034 -0.0027 0.0053 0.0072 -715 -1319 -5349 21.8
C -0.0026 0.0348 -0.0683 -0.0051 0.0004 -0.0004 2583 211 860 6.7
C 0.1283 -0.0133 -0.0304 -0.0039 -0.0089 0.0009 -934 7242 382 30.2
C 0.2201 0.0947 0.0082 -0.0051 0.0047 -0.0014 3020 -4811 232 19.2
C 0.1952 0.2253 0.0154 0.0051 0.0006 0.0010 -3841 2084 -713 9.5
C 0.0596 0.2698 -0.0201 -0.0022 0.0058 0.0019 2019 -7165 -989 23.9
C 0.0261 0.3978 -0.0160 0.0008 -0.0091 0.0006 -2885 9121 -240 42.7
O -0.0863 0.4522 -0.0456 -0.0024 0.0014 -0.0003 2591 -2033 702 4.6
C -0.0329 0.1706 -0.0722 -0.0011 0.0020 -0.0092 5083 -402 2672 15.5
H -0.1306 -0.4536 0.1166 -0.0016 0.0023 0.0001 458 392 -203 -0.1
H -0.0430 -0.3392 0.2229 0.0003 0.0039 0.0023 -389 3 -706 0.9
H -0.2133 -0.3196 0.1812 0.0009 -0.0047 -0.0018 -445 539 239 1.7
H -0.2054 -0.1218 0.0642 -0.0019 0.0025 -0.0014 532 -411 -281 0.8
H -0.0544 -0.1257 -0.1951 0.0010 0.0076 -0.0071 -834 792 1995 4.5
H -0.1899 -0.0203 -0.1568 -0.0032 0.0008 -0.0062 600 -273 1055 4.3
H 0.1654 -0.1063 -0.0351 0.0067 0.0029 0.0010 634 -3218 -153 2.6
H 0.3319 0.0616 0.0346 0.0068 0.0025 -0.0023 -2506 582 -567 7.1
H 0.2643 0.3001 0.0455 0.0021 0.0008 -0.0002 606 275 238 -0.7
H 0.1063 0.4790 0.0128 0.0002 0.0045 -0.0036 -870 -1642 -237 3.4
H -0.1240 0.2006 -0.0946 0.0068 -0.0017 -0.0033 -3959 1326 -1176 12.6

Sum of the work: 233.1 kJ/mol. Energy above the relaxed shape: 230.6 kJ/mol

**N#CCc1ccc(-c2ccc(N)cc2)[nH]1**

26
positions, displacements, forces, work
N 0.2453 -0.3826 0.1913 -0.0071 -0.0064 0.0152 -286 5059 1682 2.4
C 0.2442 -0.2706 0.2414 -0.0018 0.0089 0.0022 720 -19162 -9988 96.9
C 0.2498 -0.1728 0.3087 0.0203 -0.0174 -0.0064 -4331 17403 11130 231.0
C 0.1642 -0.0474 0.2356 -0.0099 -0.0017 0.0061 1328 -6354 -265 2.0
C 0.1848 0.0794 0.2476 -0.0043 -0.0110 0.0090 2724 6928 1057 39.2
C 0.1182 0.1455 0.1431 0.0099 -0.0031 0.0058 -1986 -4167 -2053 9.3
C 0.0515 0.0390 0.0583 0.0049 -0.0072 -0.0103 10166 492 13272 45.2
C -0.0261 0.0603 -0.0316 0.0174 0.0122 0.0146 -11778 -1552 -15873 227.8
C -0.0552 -0.0598 -0.1366 -0.0050 -0.0012 -0.0006 4659 -1354 3392 11.9
C -0.1351 -0.0692 -0.2453 0.0012 -0.0132 -0.0005 -1587 2273 -2740 15.3
C -0.2106 0.0556 -0.2777 0.0072 0.0008 -0.0096 2317 -687 6491 23.1
N -0.3009 0.0664 -0.3683 0.0077 0.0107 0.0057 -810 -8221 -5477 62.7
C -0.2147 0.1573 -0.1664 -0.0035 -0.0049 0.0126 -504 375 -5204 32.8
C -0.1141 0.1644 -0.0792 0.0118 0.0059 -0.0092 2368 408 5662 10.9
N 0.0890 -0.0810 0.1232 0.0014 -0.0097 -0.0034 257 1793 188 8.8
H 0.3207 -0.1189 0.3733 -0.0054 0.0064 0.0180 1100 -829 -1215 16.6
H 0.1710 -0.1665 0.4042 0.0067 0.0106 0.0044 1213 -1298 -1841 6.9
H 0.2649 0.1500 0.3060 0.0135 0.0080 -0.0037 -2041 -2502 -841 22.2
H 0.0992 0.2439 0.1203 -0.0003 -0.0095 0.0060 134 2020 -149 10.1
H 0.0281 -0.1483 -0.1148 0.0136 -0.0037 0.0084 -2370 1876 -762 22.8
H -0.1385 -0.1476 -0.3316 0.0009 -0.0075 -0.0187 373 1018 2068 23.0
H -0.2965 -0.0057 -0.4642 -0.0130 -0.0009 -0.0137 33 2370 3830 27.5
H -0.3274 0.1461 -0.4016 0.0058 -0.0015 0.0052 -1804 5875 -1783 14.3
H -0.2664 0.2566 -0.1933 0.0083 0.0082 0.0014 391 -1710 660 4.9
H -0.1162 0.2429 0.0002 0.0078 0.0011 0.0012 -190 121 -1071 1.3
H 0.0492 -0.1715 0.1086 -0.0095 -0.0084 0.0112 -99 -176 -169 -0.3

Sum of the work: 968.5 kJ/mol. Energy above the relaxed shape: 956.0 kJ/mol

**F[C@@H]1O[C@H]1c1ccncc1**

16
positions, displacements, forces, work
F -0.2679 0.2020 0.1619 0.0000 0.0000 0.0000 4 -28 -22 0.0
C -0.1436 0.1607 0.1299 0.0000 0.0000 0.0000 79 29 18 0.0
O -0.0792 0.2362 0.0340 0.0000 0.0000 0.0000 -69 -62 12 0.0
C -0.1200 0.1011 -0.0012 0.0000 0.0000 0.0000 322 253 168 0.0
C -0.0119 0.0030 -0.0252 0.0000 0.0000 0.0000 -4004 -2038 -1893 0.0
C -0.0394 -0.1172 -0.0893 0.0000 0.0000 0.0000 -890 -334 -390 0.0
C 0.0638 -0.2083 -0.1076 0.0000 0.0000 0.0000 112 -144 -30 0.0
N 0.1894 -0.1872 -0.0677 0.0000 0.0000 0.0000 440 -1051 -417 0.0
C 0.2146 -0.0709 -0.0071 0.0000 0.0000 0.0000 2349 -3962 -1298 0.0
C 0.1134 0.0080 0.0071 -0.0052 -0.0187 -0.0094 2677 10129 5314 126.6
H -0.0870 0.1338 0.2183 0.0000 0.0000 0.0000 -1 8 -7 0.0
H -0.2052 0.0980 -0.0682 0.0000 0.0000 0.0000 78 -63 -14 0.0
H -0.1390 -0.1400 -0.1248 0.0000 0.0000 0.0000 -21 -111 -63 0.0
H 0.0449 -0.3027 -0.1572 0.0000 0.0000 0.0000 -5 38 20 0.0
H 0.3170 -0.0549 0.0237 0.0000 0.0000 0.0000 -230 273 77 0.0
H 0.1450 0.1199 0.0642 0.0000 0.0000 0.0000 -841 -2937 -1474 0.0

Sum of the work: 126.6 kJ/mol. Energy above the relaxed shape: 138.0 kJ/mol

**CC(=O)O[C@@H](Cc1ccncc1)C1CC1**

30
positions, displacements, forces, work
C 0.0031 0.4093 -0.1579 0.0000 0.0000 0.0000 -5 3 21 0.0
C 0.0236 0.2616 -0.1431 0.0000 0.0000 0.0000 9 0 -21 0.0
O 0.0894 0.1926 -0.2169 0.0000 0.0000 0.0000 1 -4 -1 0.0
O -0.0428 0.2143 -0.0361 0.0000 0.0000 0.0000 -9 -5 18 0.0
C -0.0327 0.0718 -0.0137 0.0000 0.0000 0.0000 7 10 -10 0.0
C 0.0990 0.0423 0.0581 0.0000 0.0000 0.0000 -11 16 -17 0.0
C 0.1266 -0.1051 0.0628 0.0000 0.0000 0.0000 17 -43 5 0.0
C 0.1687 -0.1729 -0.0514 0.0000 0.0000 0.0000 -10 19 21 0.0
C 0.1885 -0.3102 -0.0453 0.0000 0.0000 0.0000 -2 17 3 0.0
N 0.1699 -0.3833 0.0650 0.0000 0.0000 0.0000 -3 -28 15 0.0
C 0.1305 -0.3176 0.1742 0.0000 0.0000 0.0000 -1 37 -13 0.0
C 0.1078 -0.1805 0.1781 0.0000 0.0000 0.0000 -1 -3 -18 0.0
C -0.1537 0.0316 0.0643 0.0000 0.0000 0.0000 26 -31 -20 0.0
C -0.2825 0.0087 -0.0093 0.0000 0.0000 0.0000 25 -43 -45 0.0
C -0.2069 -0.1079 0.0476 0.0000 0.0000 0.0000 1211 -1455 -1651 0.0
H -0.1011 0.4286 -0.1829 0.0000 0.0000 0.0000 -2 1 0 0.0
H 0.0244 0.4595 -0.0639 0.0000 0.0000 0.0000 1 1 -3 0.0
H 0.0674 0.4469 -0.2366 0.0000 0.0000 0.0000 6 4 -11 0.0
H -0.0328 0.0223 -0.1110 0.0000 0.0000 0.0000 2 -1 12 0.0
H 0.1790 0.0928 0.0040 0.0000 0.0000 0.0000 -1 -9 3 0.0
H 0.0942 0.0837 0.1589 0.0000 0.0000 0.0000 2 8 11 0.0
H 0.1857 -0.1194 -0.1439 0.0000 0.0000 0.0000 2 4 -12 0.0
H 0.2211 -0.3644 -0.1331 0.0000 0.0000 0.0000 4 -3 -8 0.0
H 0.1160 -0.3776 0.2632 0.0000 0.0000 0.0000 4 -10 5 0.0
H 0.0753 -0.1335 0.2700 0.0000 0.0000 0.0000 -3 2 6 0.0
H -0.1608 0.0755 0.1631 0.0000 0.0000 0.0000 10 -17 -4 0.0
H -0.2809 0.0221 -0.1164 0.0000 0.0000 0.0000 -5 11 10 0.0
H -0.3742 0.0384 0.0391 0.0000 0.0000 0.0000 -11 -3 6 0.0
H -0.1497 -0.1794 -0.0282 0.0051 -0.0065 -0.0069 -1293 1595 1722 14.4
H -0.2468 -0.1572 0.1348 0.0000 0.0000 0.0000 32 -72 -24 0.0

Sum of the work: 14.4 kJ/mol. Energy above the relaxed shape: 16.1 kJ/mol